# Calculated bond dissociation enthalpy by substituent (isolated molecules, 298.15 K, from a machine-learned potential, ±0.6 kcal/mol)

substituent: molecule | product | bond dissociation enthalpy (kcal/mol)
- 4-(trifluoromethyl)phenyl: O=C1CCCC1c1ccc(C(F)(F)F)cc1 | O=C1CCC[C]1c1ccc(C(F)(F)F)cc1 + [H] | 80.2
- cyclopropyl: O=C1CCCC1C1CC1 | O=C1CCC[C]1C1CC1 + [H] | 84.0
- carboxy: O=C(O)C1CCCC1=O | O=C(O)[C]1CCCC1=O + [H] | 86.7
- acetyl: CC(=O)C1CCCC1=O | CC(=O)[C]1CCCC1=O + [H] | 87.6
- tert-butyl: CC(C)(C)C1CCCC1=O | CC(C)(C)[C]1CCCC1=O + [H] | 88.1
- bromo: O=C1CCCC1Br | O=C1CCC[C]1Br + [H] | 88.7
- chloromethyl: O=C1CCCC1CCl | O=C1CCC[C]1CCl + [H] | 88.8
- hydroxymethyl: O=C1CCCC1CO | O=C1CCC[C]1CO + [H] | 89.3

- H: CN(C)COC(=O)c1ccccc1 | CN(C)COC(=O)c1[c]cccc1 + [H] | 113.6
- ethyl: CCc1cccc(C(=O)OCN(C)C)c1 | CCc1cc[c]c(C(=O)OCN(C)C)c1 + [H] | 113.9
- tert-butyl: CN(C)COC(=O)c1cccc(C(C)(C)C)c1 | CN(C)COC(=O)c1[c]ccc(C(C)(C)C)c1 + [H] | 113.9
- cyclopropyl: CN(C)COC(=O)c1cccc(C2CC2)c1 | CN(C)COC(=O)c1[c]ccc(C2CC2)c1 + [H] | 114.1
- trifluoromethyl: CN(C)COC(=O)c1cccc(C(F)(F)F)c1 | CN(C)COC(=O)c1[c]ccc(C(F)(F)F)c1 + [H] | 114.4
- amino: CN(C)COC(=O)c1cccc(N)c1 | CN(C)COC(=O)c1[c]ccc(N)c1 + [H] | 114.6
- dimethylamino: CN(C)COC(=O)c1cccc(N(C)C)c1 | CN(C)COC(=O)c1[c]ccc(N(C)C)c1 + [H] | 114.7
- nitro: CN(C)COC(=O)c1cccc([N+](=O)[O-])c1 | CN(C)COC(=O)c1[c]ccc([N+](=O)[O-])c1 + [H] | 115.0

- benzyl: C=CCc1cc(Cc2ccccc2)[nH]n1 | C=CCc1[c]c(Cc2ccccc2)[nH]n1 + [H] | 120.4
- 4-nitrophenyl: C=CCc1cc(-c2ccc([N+](=O)[O-])cc2)[nH]n1 | C=CCc1[c]c(-c2ccc([N+](=O)[O-])cc2)[nH]n1 + [H] | 120.5
- cyanomethyl: C=CCc1cc(CC#N)[nH]n1 | C=CCc1[c]c(CC#N)[nH]n1 + [H] | 120.8
- H: C=CCc1cc[nH]n1 | C=CCc1[c]c[nH]n1 + [H] | 120.8
- acetamido: C=CCc1cc(NC(C)=O)[nH]n1 | C=CCc1[c]c(NC(C)=O)[nH]n1 + [H] | 120.8
- 2-thienyl: C=CCc1cc(-c2cccs2)[nH]n1 | C=CCc1[c]c(-c2cccs2)[nH]n1 + [H] | 120.9
- hydroxy: C=CCc1cc(O)[nH]n1 | C=CCc1[c]c(O)[nH]n1 + [H] | 121.1